Computed vibrations of FC(F)(F)O[C@@H]1CC[C@@H](Cl)CS1, C6H8ClF3OS (gas phase, harmonic)

Vibrational wavenumbers, cm⁻¹: 33, 55, 66, 127, 141, 187, 277, 314, 345, 363, 415, 442, 484, 524, 587, 628, 634, 669, 675, 751, 775, 837, 866, 883, 958, 984, 1013, 1046, 1074, 1134, 1164, 1193, 1207, 1235, 1270, 1297, 1304, 1310, 1320, 1363, 1377, 1396, 1410, 1460, 1480, 1489, 3046, 3053, 3058, 3093, 3102, 3106, 3114, 3125
Zero-point energy: 90.4 kcal/mol
Entropy at 298.15 K (vibrations below 60 cm^-1 counted as 60): 447.7 J/(mol K)
Rotational constants (GHz): 1.684, 0.379, 0.358